Reaction thermochemistry, computed (isolated molecules, 298.15 K, machine-learned potential, ±0.8 kcal/mol)

| reaction | type | reaction enthalpy (kcal/mol) | Gibbs energy of reaction (kcal/mol) |
| --- | --- | --- | --- |
| CC(=O)NCC(=O)NCO + O = CC(=O)NCC(=O)O + NCO | hydrolysis of the C(=O)-N bond | 7.6 | 5.2 |
| CC(=O)NCC(=O)NCO + O = CC(=O)O + NCC(=O)NCO | hydrolysis of the C(=O)-N bond | 5.5 | 3.8 |
| CC(=O)NCC(=O)NCOC(C)=O + O = CC(=O)NCC(=O)NCO + CC(=O)O | hydrolysis of the C(=O)-O bond | 1.8 | 0.0 |
| CC(=O)NCC(=O)NCOC(C)=O + O = CC(=O)O + CC(=O)OCNC(=O)CN | hydrolysis of the C(=O)-N bond | 5.2 | 2.9 |
| CC(=O)NCC(=O)NCS(C)(=O)=O + O = CC(=O)NCC(=O)O + CS(=O)(=O)CN | hydrolysis of the C(=O)-N bond | 8.3 | 4.4 |
| CC(=O)NCC(=O)NCS(C)(=O)=O + ClCl = CC(=O)NCC(=O)NCS(=O)(=O)CCl + Cl | chlorination of a saturated carbon | -23.1 | -22.2 |